Proton affinities, computed (gas phase, 298.15 K, machine-learned potential, ±0.4 kcal/mol)

**CCC1CCOC1=O**

ion formed       atom  proton affinity (kcal/mol)
CCC1CCOC1=[OH+]  O     203.1

**CC(=O)C1COCO1**

ion formed         atom  proton affinity (kcal/mol)
CC(=[OH+])C1COCO1  O     200.7
CC(=O)C1COC[OH+]1  O     197.6
CC(=O)C1C[OH+]CO1  O     185.8

**Fc1nnn[nH]1**

ion formed       atom  proton affinity (kcal/mol)
Fc1n[nH+]n[nH]1  N     193.8
Fc1[nH]nn[nH+]1  N     192.4
Fc1nn[nH+][nH]1  N     178.9

**CCC(N)CN**

ion formed     atom  proton affinity (kcal/mol)
CCC([NH3+])CN  N     230.5
CCC(N)C[NH3+]  N     229.2

**COCCON=O**

ion formed    atom  proton affinity (kcal/mol)
C[OH+]CCON=O  O     194.1

**C=CCC(C=C)NC=C**

ion formed           atom  proton affinity (kcal/mol)
C=CCC(C=C)[NH2+]C=C  N     221.2